Reaction enthalpies from bond strengths, computed (isolated molecules, 298.15 K, bond dissociation enthalpies in kJ/mol, ±1.8 kJ/mol)

Fc1c[nH]nn1 + Cl → Clc1c[nH]nn1 + F: ΔH -19.3 kJ/mol
  broken: C-F in Fc1c[nH]nn1 539.6, Cl-H in Cl 431.1
  formed: C-Cl in Clc1c[nH]nn1 419.7, F-H in F 570.3